Calculated positions (Å), molecules relaxed and distorted. Atoms in the order of the SMILES, hydrogens last

COC(=O)[C@H](O)[C@H](O)C[C@H]1CO1:

Relaxed:
atom x y z
C1 -0.656 -3.302 0.792
O2 0.055 -2.116 1.172
C3 -0.670 -0.989 1.103
O4 -1.816 -0.941 0.743
C5 0.164 0.210 1.501
O6 -0.619 1.361 1.638
C7 1.332 0.429 0.523
O8 1.998 1.619 0.892
C9 0.940 0.451 -0.958
C10 0.219 1.687 -1.408
C11 -0.847 1.620 -2.407
O12 -1.160 1.820 -1.027
H13 -1.025 -3.212 -0.226
H14 0.062 -4.110 0.872
H15 -1.496 -3.465 1.462
H16 0.603 0.009 2.479
H17 -1.225 1.401 0.885
H18 2.035 -0.391 0.670
H19 1.312 2.222 1.200
H20 0.343 -0.431 -1.204
H21 1.863 0.388 -1.539
H22 0.775 2.614 -1.325
H23 -1.047 2.473 -3.041
H24 -1.138 0.653 -2.798

0.402 eV higher:
atom x y z
C1 -0.647 -3.297 0.764
O2 0.054 -2.115 1.140
C3 -0.652 -0.955 1.101
O4 -1.813 -0.939 0.750
C5 0.133 0.211 1.473
O6 -0.632 1.340 1.658
C7 1.339 0.414 0.523
O8 2.005 1.633 0.894
C9 0.944 0.419 -0.936
C10 0.258 1.678 -1.401
C11 -0.837 1.626 -2.414
O12 -1.167 1.797 -1.013
H13 -1.006 -3.201 -0.183
H14 0.052 -4.144 0.864
H15 -1.451 -3.459 1.453
H16 0.584 0.013 2.462
H17 -1.235 1.387 0.879
H18 2.067 -0.412 0.665
H19 1.270 2.159 1.237
H20 0.355 -0.427 -1.186
H21 1.908 0.396 -1.534
H22 0.763 2.627 -1.306
H23 -1.067 2.449 -3.041
H24 -1.126 0.646 -2.799

OC(O)(Cc1ccc(C(F)(F)F)cc1)C1CCC1:

Relaxed:
atom x y z
O1 0.446 -1.753 0.923
C2 -0.420 -0.643 1.044
O3 -1.450 -0.726 0.090
C4 0.445 0.602 0.832
C5 0.989 0.706 -0.565
C6 2.127 -0.008 -0.943
C7 2.614 0.067 -2.240
C8 1.961 0.859 -3.178
C9 2.455 0.910 -4.592
F10 3.768 0.674 -4.677
F11 1.847 -0.006 -5.363
F12 2.226 2.100 -5.159
C13 0.824 1.572 -2.822
C14 0.344 1.493 -1.520
C15 -1.072 -0.627 2.411
C16 -2.223 0.363 2.697
C17 -2.908 -0.750 3.520
C18 -2.030 -1.785 2.781
H19 -0.088 -2.541 1.058
H20 -1.039 -0.702 -0.779
H21 -0.170 1.472 1.058
H22 1.261 0.563 1.554
H23 2.628 -0.629 -0.214
H24 3.501 -0.483 -2.522
H25 0.324 2.193 -3.551
H26 -0.536 2.056 -1.238
H27 -0.283 -0.534 3.158
H28 -1.977 1.294 3.202
H29 -2.774 0.574 1.782
H30 -3.987 -0.852 3.431
H31 -2.642 -0.685 4.574
H32 -2.534 -2.164 1.894
H33 -1.624 -2.612 3.360

6.716 eV higher:
atom x y z
O1 0.446 -1.724 0.891
C2 -0.428 -0.688 0.970
O3 -1.477 -0.717 0.094
C4 0.526 0.459 0.644
C5 0.982 0.726 -0.527
C6 2.095 -0.082 -0.846
C7 2.599 -0.086 -2.252
C8 1.920 0.891 -3.150
C9 2.477 0.871 -4.526
F10 3.838 0.723 -4.681
F11 1.829 -0.053 -5.333
F12 2.136 2.196 -5.207
C13 0.772 1.593 -2.864
C14 0.246 1.535 -1.411
C15 -1.043 -0.650 2.450
C16 -2.287 0.442 2.654
C17 -2.904 -0.715 3.613
C18 -2.022 -1.738 2.775
H19 -0.018 -2.506 1.117
H20 -1.038 -0.732 -0.807
H21 -0.220 1.375 1.053
H22 1.326 0.468 1.501
H23 2.574 -0.745 -0.250
H24 3.495 -0.527 -2.540
H25 0.290 2.339 -3.522
H26 -0.445 2.054 -1.293
H27 -0.319 -0.492 3.131
H28 -2.029 1.225 3.204
H29 -2.720 0.475 1.805
H30 -3.933 -0.877 3.402
H31 -2.659 -0.638 4.564
H32 -2.587 -2.108 1.965
H33 -1.768 -2.716 3.284

B(Cc1ccco1)C1CC1:

Relaxed:
atom x y z
B1 -0.111 0.188 1.531
C2 -0.983 -1.020 1.020
C3 -0.965 -1.268 -0.441
C4 -0.447 -2.244 -1.229
C5 -0.719 -1.862 -2.586
C6 -1.383 -0.686 -2.516
O7 -1.541 -0.305 -1.217
C8 0.828 1.003 0.653
C9 0.905 2.506 0.967
C10 2.052 1.646 1.310
H11 -0.184 0.477 2.691
H12 -2.011 -0.889 1.372
H13 -0.625 -1.917 1.537
H14 0.064 -3.127 -0.887
H15 -0.460 -2.395 -3.482
H16 -1.800 -0.027 -3.253
H17 0.948 0.764 -0.395
H18 0.281 2.875 1.767
H19 0.986 3.157 0.111
H20 2.228 1.417 2.350
H21 2.936 1.707 0.696

0.330 eV higher:
atom x y z
B1 -0.111 0.188 1.531
C2 -0.983 -1.020 1.020
C3 -0.965 -1.268 -0.441
C4 -0.447 -2.244 -1.229
C5 -0.719 -1.862 -2.586
C6 -1.383 -0.686 -2.516
O7 -1.541 -0.305 -1.217
C8 0.828 1.003 0.653
C9 0.896 2.441 1.053
C10 2.052 1.646 1.310
H11 -0.184 0.477 2.691
H12 -2.011 -0.889 1.372
H13 -0.625 -1.917 1.537
H14 0.064 -3.127 -0.887
H15 -0.460 -2.395 -3.482
H16 -1.800 -0.027 -3.253
H17 0.948 0.764 -0.395
H18 0.281 2.875 1.767
H19 0.986 3.157 0.111
H20 2.228 1.417 2.350
H21 2.936 1.707 0.696

O=C(/C=C\[C@H](O)C(F)(F)F)C1CC1:

Relaxed:
atom x y z
O1 -1.016 0.561 -0.490
C2 -0.293 -0.397 -0.737
C3 1.087 -0.500 -0.214
C4 1.568 0.227 0.803
C5 0.781 1.274 1.554
O6 0.543 2.428 0.793
C7 1.544 1.713 2.788
F8 2.717 2.270 2.484
F9 0.851 2.586 3.511
F10 1.797 0.649 3.566
C11 -0.768 -1.508 -1.586
C12 -2.252 -1.816 -1.540
C13 -1.694 -1.135 -2.732
H14 1.729 -1.234 -0.684
H15 2.595 0.065 1.108
H16 -0.155 0.839 1.917
H17 -0.127 2.155 0.151
H18 -0.088 -2.331 -1.739
H19 -2.825 -1.217 -0.850
H20 -2.527 -2.855 -1.620
H21 -1.577 -1.697 -3.645
H22 -1.890 -0.079 -2.837

1.470 eV higher:
atom x y z
O1 -1.041 0.577 -0.408
C2 -0.298 -0.401 -0.728
C3 1.098 -0.492 -0.246
C4 1.514 0.240 0.850
C5 0.820 1.237 1.579
O6 0.568 2.466 0.809
C7 1.552 1.707 2.771
F8 2.715 2.205 2.494
F9 0.824 2.671 3.544
F10 1.755 0.636 3.558
C11 -0.697 -1.559 -1.530
C12 -2.226 -1.757 -1.510
C13 -1.700 -1.082 -2.801
H14 1.736 -1.250 -0.661
H15 2.578 0.087 1.168
H16 -0.157 0.897 1.973
H17 -0.168 2.260 0.194
H18 -0.084 -2.347 -1.718
H19 -2.768 -1.220 -0.852
H20 -2.578 -2.829 -1.573
H21 -1.593 -1.715 -3.615
H22 -1.889 -0.112 -2.863